## Computed geometry (gas phase, Å, at the energy minimum)

### CP(C)(=O)/C=C\CO, C5H11O2P

Rotational constants (GHz): 2.791, 1.266, 1.134

19
C5H11O2P
O 1.9202 1.4349 0.1241
C 0.1582 -0.7613 -0.8586
H -2.1180 1.2048 -0.6255
H 1.5860 0.9974 0.9280
H -2.5678 -1.4467 0.1632
H 2.8753 0.9765 -1.5817
H 3.1999 -0.1490 -0.2783
C -1.8697 -1.3646 0.9953
C 2.4095 0.4520 -0.7460
C 1.3876 -0.4904 -1.3135
H -1.4038 -2.3313 1.1768
H -0.4407 -1.4728 -1.4175
H -2.4078 -1.0602 1.8913
C -1.4603 1.3599 0.2288
O 0.3602 0.0125 1.7907
H 1.7197 -1.0146 -2.2053
H -2.0450 1.6883 1.0871
P -0.5872 -0.1508 0.6566
H -0.7162 2.1155 -0.0156

### CP(C)/C=C\C1CCC1, C8H15P

Rotational constants (GHz): 3.111, 0.602, 0.571

24
C8H15P
C 0.7940 -2.1381 -1.4646
C 0.8485 -0.7543 -0.7667
C 2.3386 -0.6808 -1.1897
C 2.0318 -1.7218 -2.2865
H 1.7392 -1.2352 -3.2159
P -1.4027 1.3455 0.3994
H 2.7830 -2.4780 -2.5007
H 0.2642 -0.0291 -1.3323
C 0.5240 -0.6811 0.6806
H -0.1209 -2.4010 -1.9907
H 1.0426 -2.9305 -0.7573
H 0.0249 3.1477 1.1886
H 1.0847 -1.3687 1.3113
C -0.9911 2.8260 1.4111
C -0.3679 0.1297 1.2667
H -3.3738 -0.0227 0.7900
H -2.9319 0.8585 2.2662
H 2.9763 -1.1058 -0.4133
H -3.7456 1.6971 0.9301
C -3.0149 0.9283 1.1804
H -1.0737 2.6234 2.4803
H -0.4897 0.0638 2.3467
H 2.7314 0.2898 -1.4846
H -1.6707 3.6374 1.1508

### CP(C)/C=C/C=O, C5H9OP

Rotational constants (GHz): 5.033, 0.947, 0.865

16
C5H9OP
H 2.0453 2.2169 -1.4779
H -1.3813 -2.7962 -0.6515
C 1.5201 2.5059 -0.5489
C -0.8381 -1.9086 -0.9722
C -1.0220 -0.6499 1.5443
H -0.2181 -2.1857 -1.8238
H -0.5360 -0.1723 2.3932
C 0.8923 0.1579 -0.3469
H -1.6251 -1.4718 1.9277
H -1.5492 -1.1424 -1.2794
C 0.8531 1.4035 0.1526
H 1.4454 0.0041 -1.2717
H -1.6715 0.0704 1.0460
P 0.2356 -1.3429 0.4082
H 0.3368 1.6550 1.0702
O 1.5127 3.6563 -0.1700

### CP(C)/C=C\C=O, C5H9OP

Rotational constants (GHz): 3.960, 1.523, 1.250

16
C5H9OP
H -0.9544 0.4011 -1.6801
C -2.0300 0.8744 0.7221
H 0.3378 0.7437 2.5362
H 0.7641 1.5883 1.0356
O 1.7718 -1.8577 0.0860
H 1.5739 0.0610 1.4719
C 0.6378 0.6094 1.4970
C 0.7675 -0.7574 -1.7547
P -0.6746 -0.3704 0.6641
H -2.8716 0.5249 0.1251
C -0.2512 -0.1796 -1.0895
H 0.8700 -0.6171 -2.8238
H -1.7155 1.8538 0.3594
H -2.3728 0.9759 1.7511
C 1.7287 -1.6592 -1.1128
H 2.4185 -2.1911 -1.7876

### CP(C)/C=C\CF, C5H10FP

Rotational constants (GHz): 4.334, 0.973, 0.918

17
C5H10FP
H -0.8526 -1.0282 2.0862
H -1.1612 -1.1805 -1.9826
H 0.0535 2.6750 0.3509
H -0.1097 -2.6431 2.0141
F 0.6034 -1.4170 3.4280
H -1.0471 2.7546 -1.0259
H 1.6503 -0.0051 -0.5300
H -1.8030 0.3973 -2.4421
P -0.7931 0.4764 -0.2412
C -0.2270 2.1905 -0.5826
C 0.0836 -1.5777 2.1463
C 1.0825 -1.0906 1.1527
H -0.0600 0.0860 -2.5614
H 0.6245 2.2087 -1.2648
C -0.9593 -0.1108 -1.9759
C 0.8277 -0.2616 0.1346
H 2.0875 -1.4739 1.2939

### CP(C)/C=C/CN, C5H12NP

Rotational constants (GHz): 4.176, 0.935, 0.911

19
C5H12NP
C -1.3418 -0.8134 -2.0735
H -0.8716 -2.4988 0.2215
H 2.6404 0.1883 1.3801
H -2.2256 -1.3244 -2.4551
H -1.1431 0.0448 -2.7132
N 2.7745 1.0493 0.8666
H -2.6413 -2.4096 0.1355
H -0.4924 -1.4971 -2.1186
C 1.6394 1.9342 1.0622
H 2.8569 0.7944 -0.1089
H 1.5992 2.2083 2.1189
H 0.8232 -0.4674 -0.0580
H 1.8381 2.8672 0.5293
H -1.7995 -1.7539 1.5401
P -1.6697 -0.2396 -0.3565
C 0.0136 0.2414 0.1115
H -0.5397 2.1278 0.8091
C -1.7424 -1.8861 0.4609
C 0.2818 1.4347 0.6483